## Computed electron affinities of radicals (gas phase, 298.15 K, ±0.02 eV)

radical: anion; electron affinity (eV)
- [CH2]S(=O)(=O)CN=CCN: [CH2-]S(=O)(=O)CN=CCN; 2.384
- CS(=O)(=O)[CH]N=CCN: CS(=O)(=O)[CH-]N=CCN; 2.221
- CS(=O)(=O)CN=CC[NH]: CS(=O)(=O)CN=CC[NH-]; 1.675
- CP[O]: CP[O-]; 1.692
- CN(C)C[N]S(=O)(=O)c1cccc(Cl)c1: CN(C)C[N-]S(=O)(=O)c1cccc(Cl)c1; 3.390
- [CH2]S(=O)(=O)C1CCCC(O)O1: [CH2-]S(=O)(=O)C1CCCC(O)O1; 2.330
- CS(=O)(=O)[C]1CCCC(O)O1: CS(=O)(=O)[C-]1CCCC(O)O1; 1.849
- CS(=O)(=O)C1CCCC([O])O1: CS(=O)(=O)C1CCCC([O-])O1; 3.095